**Calculated conformers (isolated molecules, atoms numbered as in the SMILES, hydrogens last, from a machine-learned potential, ±0.4 kJ/mol)**

C#CC[C@]12OCC[C@H]1[C@@H](O)CCS2:

| conformer | shape | relative energy (kJ/mol) |
| --- | --- | --- |
| 1 | C2-C3-C4-O5 69°; C8-C9-O10-H23 -175°; C3 on C4 axial; O5 on C4 equatorial; C7 on C8 axial; O10 on C9 equatorial | 0.0 |
| 2 | C2-C3-C4-O5 -179°; C8-C9-O10-H23 -176°; C3 on C4 axial; O5 on C4 equatorial; C7 on C8 axial; O10 on C9 equatorial | 0.3 |
| 3 | C2-C3-C4-O5 67°; C8-C9-O10-H23 61° | 4.2 |
| 4 | C2-C3-C4-O5 -58°; C8-C9-O10-H23 -177°; C3 on C4 axial; O5 on C4 equatorial; C7 on C8 axial; O10 on C9 equatorial | 7.6 |
| 5 | C2-C3-C4-O5 179°; C8-C9-O10-H23 66° | 9.1 |

C#CC[C@]12OCC[C@@H]1[C@H](O)CCS2:

| conformer | shape | relative energy (kJ/mol) |
| --- | --- | --- |
| 1 | C2-C3-C4-O5 65°; C8-C9-O10-H23 44°; C3 on C4 axial; O5 on C4 equatorial; C7 on C8 equatorial; O10 on C9 axial | 0.0 |
| 2 | C2-C3-C4-O5 -55°; C8-C9-O10-H23 172°; C3 on C4 axial; O5 on C4 equatorial; C7 on C8 equatorial; O10 on C9 axial | 4.6 |
| 3 | C2-C3-C4-O5 56°; C8-C9-O10-H23 168°; C3 on C4 axial; O5 on C4 equatorial; C7 on C8 equatorial; O10 on C9 axial | 6.2 |
| 4 | C2-C3-C4-O5 54°; C8-C9-O10-H23 57° | 12.3 |
| 5 | C2-C3-C4-O5 -60°; C8-C9-O10-H23 73° | 15.9 |